**Calculated isomers of C7H7ClO2 (isolated molecules, 298.15 K, ±1.9 kJ/mol)**

isomer: enthalpy above the lowest of these (kJ/mol)
OCOc1cccc(Cl)c1: 0
C#CCC(=O)O[C@H](Cl)C=C: 186
O=C(CCCl)c1ccco1: 29
CC#CC(=O)CCC(=O)Cl: 111
CCc1oc(Cl)cc1C=O: 48
C#C[C@]1(C=O)C[C@@H](Cl)CO1: 213